Acidities, computed (gas phase, 298.15 K, from a machine-learned potential, ±0.02 eV):

C#Cc1nccc(CCO)n1:

{"ion_formed": "[C-]#Cc1nccc(CCO)n1", "atom": "C", "deprotonation_enthalpy_ev": 15.743}
{"ion_formed": "C#Cc1nccc(CC[O-])n1", "atom": "O", "deprotonation_enthalpy_ev": 15.780}

Cc1ncccc1N:

{"ion_formed": "Cc1ncccc1[NH-]", "atom": "N", "deprotonation_enthalpy_ev": 15.689}

N#CC(N)C(=O)OCC(F)(F)F:

{"ion_formed": "N#C[C-](N)C(=O)OCC(F)(F)F", "atom": "C", "deprotonation_enthalpy_ev": 14.391}
{"ion_formed": "N#CC([NH-])C(=O)OCC(F)(F)F", "atom": "N", "deprotonation_enthalpy_ev": 15.744}

CC(O)=CCF:

{"ion_formed": "CC([O-])=CCF", "atom": "O", "deprotonation_enthalpy_ev": 15.071}

ONCc1nnon1:

{"ion_formed": "[O-]NCc1nnon1", "atom": "O", "deprotonation_enthalpy_ev": 15.837}
{"ion_formed": "O[N-]Cc1nnon1", "atom": "N", "deprotonation_enthalpy_ev": 15.997}

CC(=O)OCCC(C)C:

{"ion_formed": "[CH2-]C(=O)OCCC(C)C", "atom": "C", "deprotonation_enthalpy_ev": 16.089}

CC(=O)CCCCCS(C)(=O)=O:

{"ion_formed": "CC(=O)[CH-]CCCCS(C)(=O)=O", "atom": "C", "deprotonation_enthalpy_ev": 15.086}
{"ion_formed": "[CH2-]C(=O)CCCCCS(C)(=O)=O", "atom": "C", "deprotonation_enthalpy_ev": 15.407}
{"ion_formed": "CC(=O)CCCC[CH-]S(C)(=O)=O", "atom": "C", "deprotonation_enthalpy_ev": 15.725}
{"ion_formed": "[CH2-]S(=O)(=O)CCCCCC(C)=O", "atom": "C", "deprotonation_enthalpy_ev": 15.909}

CC(C)C(NC(=O)c1ccccc1)[N+](=O)[O-]:

{"ion_formed": "CC(C)C([N-]C(=O)c1ccccc1)[N+](=O)[O-]", "atom": "N", "deprotonation_enthalpy_ev": 14.655}
{"ion_formed": "CC(C)[C-](NC(=O)c1ccccc1)[N+](=O)[O-]", "atom": "C", "deprotonation_enthalpy_ev": 14.955}